Vibrations (calculated, isolated molecules, harmonic):

CN(C)[C@@H]1C[C@H]1B(O)O, C5H12BNO2:

Frequencies (harmonic, cm-1): 43, 88, 100, 152, 234, 252, 260, 294, 333, 394, 466, 492, 504, 515, 572, 674, 769, 797, 886, 928, 966, 1004, 1025, 1037, 1063, 1070, 1079, 1118, 1124, 1150, 1202, 1235, 1250, 1263, 1320, 1391, 1417, 1439, 1450, 1467, 1491, 1499, 1504, 1507, 1521, 2947, 2951, 3064, 3077, 3079, 3125, 3128, 3148, 3153, 3245, 3861, 3896
Zero-point energy: 4.899 eV
Entropy at 298.15 K (vibrations below 60 cm^-1 counted as 60): 411.5 J/(mol K)
Rotational constants (GHz): 3.189, 0.857, 0.784

C=CCCC(=N)OC[C@@H]1CO1, C8H13NO2:

Frequencies (harmonic, cm-1): 29, 31, 72, 73, 103, 122, 190, 262, 305, 345, 374, 402, 442, 501, 614, 643, 707, 822, 835, 850, 866, 881, 912, 930, 939, 991, 1018, 1021, 1044, 1066, 1106, 1119, 1145, 1158, 1172, 1198, 1205, 1264, 1280, 1294, 1324, 1349, 1355, 1377, 1426, 1461, 1465, 1481, 1492, 1500, 1537, 1695, 1709, 3049, 3056, 3083, 3096, 3114, 3121, 3130, 3138, 3146, 3149, 3227, 3237, 3528
Zero-point energy: 5.553 eV
Entropy at 298.15 K (vibrations below 60 cm^-1 counted as 60): 454.4 J/(mol K)
Rotational constants (GHz): 1.686, 0.643, 0.552

CO[C@@H](O)/C=C/C(F)(F)F, C5H7F3O2:

Frequencies (harmonic, cm-1): 35, 80, 108, 117, 143, 192, 229, 316, 344, 384, 407, 471, 554, 576, 588, 637, 727, 855, 880, 943, 1006, 1062, 1088, 1164, 1171, 1180, 1189, 1230, 1284, 1298, 1322, 1346, 1406, 1439, 1483, 1500, 1523, 1744, 3023, 3025, 3103, 3158, 3200, 3221, 3806
Zero-point energy: 3.382 eV
Entropy at 298.15 K (vibrations below 60 cm^-1 counted as 60): 424.5 J/(mol K)
Rotational constants (GHz): 2.782, 0.582, 0.538